Enthalpies of isomers, computed (gas phase, 298.15 K):

**C4H7NO3S (±0.4 kcal/mol)**

isomer	relative enthalpy (kcal/mol)
C#CCS(=O)(=O)NCO	76.0
CS(=O)(=O)COCC#N	58.4
CS(=O)(=O)[C@@H](O)CC#N	43.2
NCC(=O)OC(=O)CS	23.6
CSN(C(C)=O)C(=O)O	10.7
O=C(O)CNC(=O)CS	5.9
NC(=O)C[C@@H](S)C(=O)O	0.4
NC(=O)[C@@H](CS)C(=O)O	0.0

**C4H8N2O3 (±0.4 kcal/mol)**

isomer	relative enthalpy (kcal/mol)
O=[N+]([O-])[C@@H]1CCN(O)C1	122.3
O=[N+]([O-])N1CC[C@@H](O)C1	102.4
CONC(=O)N[C@@H]1CO1	83.8
CC(=O)CNC(=O)NO	45.7
CONC(=O)NC(C)=O	44.1
NC(N)C(=O)OCC=O	32.6
NCOC(=O)[C@@H](N)C=O	28.7
N[C@@H](C=O)C(=O)NCO	22.8
N[C@@H](O)C(=O)NCC=O	20.8
COC(=O)[C@@H](N)C(N)=O	9.4
NCC(=O)NCC(=O)O	3.9
CNC(=O)[C@@H](N)C(=O)O	0.0

**C9H9ClO2S (±0.6 kcal/mol)**

isomer	relative enthalpy (kcal/mol)
S=C(CCl)OCOc1ccccc1	35.9
O=C(CCl)CCC(=O)c1cccs1	19.4
O=C(CS)[C@@H](O)c1ccc(Cl)cc1	18.9
O=C1OC[C@@H](c2cccs2)[C@@H]1CCl	11.9
CSCOC(=O)c1cccc(Cl)c1	11.2
O=C(O)[C@@H](CS)c1ccc(Cl)cc1	0.0

**C9H15NO (±0.5 kcal/mol)**

isomer	relative enthalpy (kcal/mol)
C#CCC/N=C(\CCC)OC	2.6
CC#CC/N=C(\CCC)OC	1.3
C=CC/N=C(\CC1CC1)OC	0.0

**C10H8BrN (±0.5 kcal/mol)**

isomer	relative enthalpy (kcal/mol)
N#Cc1ccc([C@@H]2C[C@H]2Br)cc1	11.4
C/C(Br)=C/c1ccc(C#N)cc1	0.0

**C9H12N2 (±0.5 kcal/mol)**

isomer	relative enthalpy (kcal/mol)
C#CC[C@@](N)(C#N)CC1CC1	3.8
CC#CC[C@@](N)(C#N)C1CC1	0.0

**C9H12O (±0.2 kcal/mol)**

isomer	relative enthalpy (kcal/mol)
C#CC[C@@H](/C=C\C)OC=C	2.0
C#CC[C@@H](/C=C/C)OC=C	0.0

**C12H15NO2 (±0.2 kcal/mol)**

isomer	relative enthalpy (kcal/mol)
C=C(CO)CO/C=C/c1ccc(N)cc1	1.0
C=C(CO)CO/C=C\c1ccc(N)cc1	0.0